Calculated bond dissociation enthalpy by substituent (isolated molecules, 298.15 K, from a machine-learned potential, ±2 kJ/mol)

| substituent | molecule | product | bond dissociation enthalpy (kJ/mol) |
| --- | --- | --- | --- |
| 2-thienyl | CCOC(=S)Cc1cccs1 | CCOC(=S)[CH]c1cccs1 + [H] | 325 |
| methylthio | CCOC(=S)CSC | CCOC(=S)[CH]SC + [H] | 338 |
| formyl | CCOC(=S)CC=O | CCOC(=S)[CH]C=O + [H] | 359 |
| bromo | CCOC(=S)CBr | CCOC(=S)[CH]Br + [H] | 363 |
| carbamoyl | CCOC(=S)CC(N)=O | CCOC(=S)[CH]C(N)=O + [H] | 370 |
| 2-hydroxyethyl | CCOC(=S)CCCO | CCOC(=S)[CH]CCO + [H] | 377 |
| silyl | CCOC(=S)C[SiH3] | CCOC(=S)[CH][SiH3] + [H] | 377 |
| H | CCOC(C)=S | [CH2]C(=S)OCC + [H] | 383 |
| difluoromethyl | CCOC(=S)CC(F)F | CCOC(=S)[CH]C(F)F + [H] | 384 |